**Isomers (calculated, isolated molecules, 298.15 K)**

C12H11N3O2S (±0.3 kcal/mol):

isomer,enthalpy above the lowest of these (kcal/mol)
C#C[C@@H]1[C@@H]([N+](=O)[O-])Cc2ncsc2CCN1C#C,0.0
C#C[C@@H]1[C@H]([N+](=O)[O-])Cc2ncsc2CCN1C#C,2.9

C5H9NO2S (±0.4 kcal/mol):

isomer,enthalpy above the lowest of these (kcal/mol)
CC(=O)CC(=O)NCS,0.0
CSCC(=O)NCC=O,8.7
O=C(C[C@@H]1CO1)NCS,28.4

C13H17NO4S (±0.3 kcal/mol):

isomer,enthalpy above the lowest of these (kcal/mol)
CCO/C=C/c1ncc(C[C@@H]2C[C@H]3O[C@H]3OCS2)o1,0.0
CCO/C=C\c1ncc(C[C@@H]2C[C@@H]3O[C@@H]3OCS2)o1,2.4
CCO/C=C/c1ncc(C[C@@H]2C[C@@H]3O[C@H]3OCS2)o1,14.7
CCO/C=C/c1ncc(C[C@@H]2C[C@H]3O[C@@H]3OCS2)o1,16.0

C15H20N6O3 (±1 kcal/mol):

isomer,enthalpy above the lowest of these (kcal/mol)
C=CN(C(=O)CC(C)(C)CN)c1c[nH]c(C(=O)Oc2ncn[nH]2)c1,0.0
CCc1c(O)c(N)cc(N(C)c2ncnnc2OC)c1NC(C)=O,6.0
NC(=O)[C@@H]1CCCCN[C@H]1Oc1ccccc1[C@H](O)n1ncnn1,11.1
C[C@@H](c1cnncn1)[C@@]1([C@@H](O)c2cncnn2)CCCCOCO1,66.8

C12H12N2O2 (±0.7 kcal/mol):

isomer,enthalpy above the lowest of these (kcal/mol)
C=CC[C@@H]1C(=O)NC(=O)[C@H]1c1ccncc1,0.0
N#Cc1ccc([C@@H]2C(=O)N[C@H]2CCO)cc1,18.4

C16H23N3O (±0.3 kcal/mol):

isomer,enthalpy above the lowest of these (kcal/mol)
O=C(Nc1c[nH]cn1)[C@@H]1CCC[C@@H]2C[C@@H]3CCCC[C@]231,0.0
O=C(Nc1c[nH]cn1)[C@@H]1CCC[C@@H]2C[C@@H]3CCCC[C@@]231,7.9
O=C(Nc1c[nH]cn1)[C@@H]1CCC[C@H]2C[C@@H]3CCCC[C@]321,36.3
O=C(Nc1c[nH]cn1)[C@@H]1CCC[C@@H]2C[C@H]3CCCC[C@@]321,38.9

C14H20N4O3S2 (±0.3 kcal/mol):

isomer,enthalpy above the lowest of these (kcal/mol)
CS/C(=N\O)c1c(C)cccc1NC(=O)[C@@H]1C[C@@H](NO)SCN1,0.0
CS/C(=N/O)c1c(C)cccc1NC(=O)[C@@H]1C[C@H](NO)SCN1,0.6
CS/C(=N\O)c1c(C)cccc1NC(=O)[C@@H]1C[C@H](NO)SCN1,0.8
CS/C(=N/O)c1c(C)cccc1NC(=O)[C@@H]1C[C@@H](NO)SCN1,5.2

C17H27F3O4 (±0.3 kcal/mol):

isomer,enthalpy above the lowest of these (kcal/mol)
CC[C@@H](OC)[C@@H](OC(F)(F)F)[C@H]1CC[C@H]2[C@@H](CCC[C@@H]2C(=O)O)C1,0.0
CC[C@@H](OC)[C@@H](OC(F)(F)F)[C@@H]1CC[C@@H]2[C@@H](CCC[C@@H]2C(=O)O)C1,5.9
CC[C@@H](OC)[C@@H](OC(F)(F)F)[C@@H]1CC[C@H]2[C@@H](CCC[C@@H]2C(=O)O)C1,6.4
CC[C@@H](OC)[C@@H](OC(F)(F)F)[C@H]1CC[C@@H]2[C@H](CCC[C@@H]2C(=O)O)C1,8.0